Calculated bond dissociation enthalpy by substituent (isolated molecules, 298.15 K, machine-learned potential, ±0.02 eV)

substituent: molecule, product, bond dissociation enthalpy (eV)
hydroxy: O=C(CO)CO[N+](=O)[O-], O=C([CH]O)CO[N+](=O)[O-] + [H], 3.459
methoxy: COCC(=O)CO[N+](=O)[O-], CO[CH]C(=O)CO[N+](=O)[O-] + [H], 3.652
ethynyl: C#CCC(=O)CO[N+](=O)[O-], C#C[CH]C(=O)CO[N+](=O)[O-] + [H], 3.654
cyano: N#CCC(=O)CO[N+](=O)[O-], N#C[CH]C(=O)CO[N+](=O)[O-] + [H], 3.891
benzyl: O=C(CCc1ccccc1)CO[N+](=O)[O-], O=C([CH]Cc1ccccc1)CO[N+](=O)[O-] + [H], 4.014
nitro: O=C(CO[N+](=O)[O-])C[N+](=O)[O-], O=C([CH][N+](=O)[O-])CO[N+](=O)[O-] + [H], 4.127
H: CC(=O)CO[N+](=O)[O-], [CH2]C(=O)CO[N+](=O)[O-] + [H], 4.171
methylsulfonyl: CS(=O)(=O)CC(=O)CO[N+](=O)[O-], CS(=O)(=O)[CH]C(=O)CO[N+](=O)[O-] + [H], 4.336

methoxy: CCc1cccc(OC)c1, [CH3] + [CH2]c1cccc(OC)c1, 3.354
tert-butyl: CCc1cccc(C(C)(C)C)c1, [CH3] + [CH2]c1cccc(C(C)(C)C)c1, 3.355
isopropyl: CCc1cccc(C(C)C)c1, [CH3] + [CH2]c1cccc(C(C)C)c1, 3.356
benzyl: CCc1cccc(Cc2ccccc2)c1, [CH3] + [CH2]c1cccc(Cc2ccccc2)c1, 3.358
vinyl: C=Cc1cccc(CC)c1, [CH2]c1cccc(C=C)c1 + [CH3], 3.358
methylthio: CCc1cccc(SC)c1, [CH3] + [CH2]c1cccc(SC)c1, 3.360
hydroxymethyl: CCc1cccc(CO)c1, [CH3] + [CH2]c1cccc(CO)c1, 3.366
phenyl: CCc1cccc(-c2ccccc2)c1, [CH3] + [CH2]c1cccc(-c2ccccc2)c1, 3.367
fluoro: CCc1cccc(F)c1, [CH3] + [CH2]c1cccc(F)c1, 3.368
dimethylamino: CCc1cccc(N(C)C)c1, [CH3] + [CH2]c1cccc(N(C)C)c1, 3.368
chloro: CCc1cccc(Cl)c1, [CH3] + [CH2]c1cccc(Cl)c1, 3.372
bromo: CCc1cccc(Br)c1, [CH3] + [CH2]c1cccc(Br)c1, 3.373
acetamido: CCc1cccc(NC(C)=O)c1, [CH3] + [CH2]c1cccc(NC(C)=O)c1, 3.373
acetoxy: CCc1cccc(OC(C)=O)c1, [CH3] + [CH2]c1cccc(OC(C)=O)c1, 3.374
ethynyl: C#Cc1cccc(CC)c1, C#Cc1cccc([CH2])c1 + [CH3], 3.374
acetyl: CCc1cccc(C(C)=O)c1, [CH3] + [CH2]c1cccc(C(C)=O)c1, 3.376
trifluoromethyl: CCc1cccc(C(F)(F)F)c1, [CH3] + [CH2]c1cccc(C(F)(F)F)c1, 3.377
carbamoyl: CCc1cccc(C(N)=O)c1, [CH3] + [CH2]c1cccc(C(N)=O)c1, 3.377
carboxy: CCc1cccc(C(=O)O)c1, [CH3] + [CH2]c1cccc(C(=O)O)c1, 3.381
methylsulfonyl: CCc1cccc(S(C)(=O)=O)c1, [CH3] + [CH2]c1cccc(S(C)(=O)=O)c1, 3.387

tert-butyl: CN(C)c1cccc2ccc(C(C)(C)C)cc12, CN(C)c1cccc2ccc(C(C)(C)C)[c]c12 + [H], 4.803
acetyl: CC(=O)c1ccc2cccc(N(C)C)c2c1, CC(=O)c1[c]c2c(N(C)C)cccc2cc1 + [H], 4.825
dimethylamino: CN(C)c1ccc2cccc(N(C)C)c2c1, CN(C)c1[c]c2c(N(C)C)cccc2cc1 + [H], 4.837
isopropyl: CC(C)c1ccc2cccc(N(C)C)c2c1, CC(C)c1[c]c2c(N(C)C)cccc2cc1 + [H], 4.845
methylthio: CSc1ccc2cccc(N(C)C)c2c1, CSc1[c]c2c(N(C)C)cccc2cc1 + [H], 4.850
cyclopropyl: CN(C)c1cccc2ccc(C3CC3)cc12, CN(C)c1cccc2ccc(C3CC3)[c]c12 + [H], 4.851
ethyl: CCc1ccc2cccc(N(C)C)c2c1, CCc1[c]c2c(N(C)C)cccc2cc1 + [H], 4.861
methyl: Cc1ccc2cccc(N(C)C)c2c1, Cc1[c]c2c(N(C)C)cccc2cc1 + [H], 4.865
mercapto: CN(C)c1cccc2ccc(S)cc12, CN(C)c1cccc2ccc(S)[c]c12 + [H], 4.877
methoxycarbonyl: COC(=O)c1ccc2cccc(N(C)C)c2c1, COC(=O)c1[c]c2c(N(C)C)cccc2cc1 + [H], 4.892
amino: CN(C)c1cccc2ccc(N)cc12, CN(C)c1cccc2ccc(N)[c]c12 + [H], 4.907
ethynyl: C#Cc1ccc2cccc(N(C)C)c2c1, C#Cc1[c]c2c(N(C)C)cccc2cc1 + [H], 4.915
bromo: CN(C)c1cccc2ccc(Br)cc12, CN(C)c1cccc2ccc(Br)[c]c12 + [H], 4.915
hydroxy: CN(C)c1cccc2ccc(O)cc12, CN(C)c1cccc2ccc(O)[c]c12 + [H], 4.918
methylsulfonyl: CN(C)c1cccc2ccc(S(C)(=O)=O)cc12, CN(C)c1cccc2ccc(S(C)(=O)=O)[c]c12 + [H], 4.919
trifluoromethyl: CN(C)c1cccc2ccc(C(F)(F)F)cc12, CN(C)c1cccc2ccc(C(F)(F)F)[c]c12 + [H], 4.921
cyano: CN(C)c1cccc2ccc(C#N)cc12, CN(C)c1cccc2ccc(C#N)[c]c12 + [H], 4.935
chloro: CN(C)c1cccc2ccc(Cl)cc12, CN(C)c1cccc2ccc(Cl)[c]c12 + [H], 4.940
nitro: CN(C)c1cccc2ccc([N+](=O)[O-])cc12, CN(C)c1cccc2ccc([N+](=O)[O-])[c]c12 + [H], 4.968
fluoro: CN(C)c1cccc2ccc(F)cc12, CN(C)c1cccc2ccc(F)[c]c12 + [H], 4.987